# Effects of one substituent (calculated, gas phase, 298.15 K, ±0.6 kcal/mol)

## Bond dissociation enthalpy

substituent,molecule,product,bond dissociation enthalpy (kcal/mol)
benzyl,C=CCCCCCc1ccccc1,C=CCC[CH]CCc1ccccc1 + [H],98.2
H,C=CCCCC,C=CCC[CH]C + [H],98.6
cyclopropyl,C=CCCCCC1CC1,C=CCC[CH]CC1CC1 + [H],98.9
carboxymethyl,C=CCCCCCC(=O)O,C=CCC[CH]CCC(=O)O + [H],99.0
cyanomethyl,C=CCCCCCC#N,C=CCC[CH]CCC#N + [H],99.3
bromo,C=CCCCCBr,C=CCC[CH]CBr + [H],96.1
formyl,C=CCCCCC=O,C=CCC[CH]CC=O + [H],98.9
isopropyl,C=CCCCCC(C)C,C=CCC[CH]CC(C)C + [H],98.5
acetamido,C=CCCCCNC(C)=O,C=CCC[CH]CNC(C)=O + [H],98.6
trifluoromethyl,C=CCCCCC(F)(F)F,C=CCC[CH]CC(F)(F)F + [H],99.6
propargyl,C#CCCCCCC=C,C#CCC[CH]CCC=C + [H],99.0
methylthio,C=CCCCCSC,C=CCC[CH]CSC + [H],96.9

## Deprotonation enthalpy

substituent,molecule,product,deprotonation enthalpy (kcal/mol)
propargyl,C#CCC#CCS(C)(=O)=O,C#CCC#C[CH-]S(C)(=O)=O,349.6
2-oxopropyl,CC(=O)CC#CCS(C)(=O)=O,CC(=O)CC#C[CH-]S(C)(=O)=O,345.3
ethyl,CCC#CCS(C)(=O)=O,CCC#C[CH-]S(C)(=O)=O,353.3
chloromethyl,CS(=O)(=O)CC#CCCl,CS(=O)(=O)[CH-]C#CCCl,341.9
H,C#CCS(C)(=O)=O,C#C[CH-]S(C)(=O)=O,349.4
difluoromethyl,CS(=O)(=O)CC#CC(F)F,CS(=O)(=O)[CH-]C#CC(F)F,337.4
tert-butyl,CC(C)(C)C#CCS(C)(=O)=O,CC(C)(C)C#C[CH-]S(C)(=O)=O,352.4
phenoxy,CS(=O)(=O)CC#COc1ccccc1,CS(=O)(=O)[CH-]C#COc1ccccc1,346.5

substituent,molecule,product,deprotonation enthalpy (kcal/mol)
acetyl,CC(=O)C(Cl)NC(=O)c1ccccc1,CC(=O)[C-](Cl)NC(=O)c1ccccc1,351.7
cyano,N#CC(Cl)NC(=O)c1ccccc1,N#C[C-](Cl)NC(=O)c1ccccc1,348.9
carboxy,O=C(NC(Cl)C(=O)O)c1ccccc1,O=C(N[C-](Cl)C(=O)O)c1ccccc1,350.8
nitro,O=C(NC(Cl)[N+](=O)[O-])c1ccccc1,O=C(N[C-](Cl)[N+](=O)[O-])c1ccccc1,339.8
formyl,O=CC(Cl)NC(=O)c1ccccc1,O=C[C-](Cl)NC(=O)c1ccccc1,346.7
methoxycarbonyl,COC(=O)C(Cl)NC(=O)c1ccccc1,COC(=O)[C-](Cl)NC(=O)c1ccccc1,353.0
carbamoyl,NC(=O)C(Cl)NC(=O)c1ccccc1,NC(=O)[C-](Cl)NC(=O)c1ccccc1,355.4
methylsulfonyl,CS(=O)(=O)C(Cl)NC(=O)c1ccccc1,CS(=O)(=O)[C-](Cl)NC(=O)c1ccccc1,350.4